Conformers, computed (isolated molecules, atoms numbered as in the SMILES, hydrogens last, machine-learned potential, ±0.4 kJ/mol):

C=C[C@@H](CF)S/C=C/C#N

conformer  shape                                                                     ΔE (kJ/mol)
1          C1-C2-C3-C4 -6°; C2-C3-C4-F5 -63°; C2-C3-S6-C7 -57°; C3-S6-C7-C8 -162°    0.0
2          C1-C2-C3-C4 124°; C2-C3-C4-F5 59°; C2-C3-S6-C7 64°; C3-S6-C7-C8 165°      1.1
3          C1-C2-C3-C4 -11°; C2-C3-C4-F5 -172°; C2-C3-S6-C7 -58°; C3-S6-C7-C8 -161°  3.2
4          C1-C2-C3-C4 118°; C2-C3-C4-F5 -179°; C2-C3-S6-C7 166°; C3-S6-C7-C8 -180°  4.5
5          C1-C2-C3-C4 -11°; C2-C3-C4-F5 -174°; C2-C3-S6-C7 157°; C3-S6-C7-C8 180°   5.0

CO[C@@]1(NN)CCC[C@@H](NN)O1

conformer  shape                                                                                                                                                                                       ΔE (kJ/mol)
1          C1-O2-C3-N4 49°; O2-C3-N4-N5 -92°; C3-N4-N5-H17 -24°; C8-C9-N10-N11 -179°; C9-N10-N11-H27 156°; O2 on C3 equatorial; N4 on C3 axial; N10 on C9 equatorial                                   0.0
2          C1-O2-C3-N4 62°; O2-C3-N4-N5 56°; C3-N4-N5-H17 162°; C8-C9-N10-N11 -77°; C9-N10-N11-H27 -31°; O2 on C3 equatorial; N4 on C3 axial; N10 on C9 equatorial                                     12.2
3          C1-O2-C3-N4 177°; O2-C3-N4-N5 -48°; C3-N4-N5-H17 32°; C8-C9-N10-N11 -165°; C9-N10-N11-H27 34°                                                                                               12.7
4          C1-O2-C3-N4 -63°; O2-C3-N4-N5 -67°; C3-N4-N5-H17 -24°; C8-C9-N10-N11 -78°; C9-N10-N11-H27 152°; O2 on C3 equatorial; N4 on C3 axial; N10 on C9 equatorial; hydrogen bond N5-H···O12 2.23 Å  14.6
5          C1-O2-C3-N4 179°; O2-C3-N4-N5 66°; C3-N4-N5-H17 -78°; C8-C9-N10-N11 -164°; C9-N10-N11-H27 32°                                                                                               16.7